Computed forces (±9 meV/Å), one bond to hydrogen stretched or pressed. Atoms in the order of the SMILES, hydrogens last

molecule                   bond    relaxed length (Å)  length (Å)  force on H, away from its neighbour (meV/Å)  energy above the relaxed shape (meV)
O=C(CB(O)O)/N=C/Cc1ccccc1  C3–H17  1.086               0.956       6512                                         373